Reaction thermochemistry, calculated (isolated molecules, 298.15 K, from a machine-learned potential, ±0.6 kcal/mol)

reaction: ΔH (kcal/mol); Gibbs energy of reaction (kcal/mol)
- CC1CCCC(Br)N1 → CC1CCC=CN1 + hydrogen bromide, Br: 19.3; 8.3
- CC1CCCC(Br)N1 + hydrogen chloride, Cl → CC1CCCC(Cl)N1 + hydrogen bromide, Br: 2.7; 2.7
- CC1CCCC(Br)N1 + chlorine, ClCl → CC1CCC(Cl)C(Br)N1 + hydrogen chloride, Cl: -25.4; -24.8
- CC1CCCC(Br)N1 + chlorine, ClCl → CC1NC(Br)CCC1Cl + hydrogen chloride, Cl: -26.0; -25.2